Calculated reaction enthalpies from bond strengths (isolated molecules, 298.15 K, bond dissociation enthalpies in kcal/mol, from a machine-learned potential, ±0.6 kcal/mol):

O=[N+]([O-])c1ccc(C(Cl)Cl)cc1 + hydrogen chloride, Cl → chlorine, ClCl + O=[N+]([O-])c1ccc(CCl)cc1
Broken: Cl-C in O=[N+]([O-])c1ccc(C(Cl)Cl)cc1 65.7, Cl-H in hydrogen chloride, Cl 103.0
Formed: Cl-Cl in chlorine, ClCl 57.8, C-H in O=[N+]([O-])c1ccc(CCl)cc1 85.4
ΔH = 168.7 - 143.2 = 25.5 kcal/mol